# Conformers (computed, gas phase, atoms numbered as in the SMILES, hydrogens last, ±0.004 eV)

## COCC(=O)/N=C\C(F)F

| conformer | shape | energy above the lowest (eV) |
| --- | --- | --- |
| 1 | C1-O2-C3-C4 -74°; O2-C3-C4-O5 -5°; C3-C4-N6-C7 -117°; N6-C7-C8-F9 48° | 0.000 |
| 2 | C1-O2-C3-C4 178°; O2-C3-C4-O5 159°; C3-C4-N6-C7 80°; N6-C7-C8-F9 19° | 0.011 |
| 3 | C1-O2-C3-C4 76°; O2-C3-C4-O5 -3°; C3-C4-N6-C7 -116°; N6-C7-C8-F9 169° | 0.011 |
| 4 | C1-O2-C3-C4 80°; O2-C3-C4-O5 -171°; C3-C4-N6-C7 109°; N6-C7-C8-F9 -40° | 0.016 |
| 5 | C1-O2-C3-C4 -88°; O2-C3-C4-O5 -172°; C3-C4-N6-C7 -74°; N6-C7-C8-F9 -137° | 0.018 |

17
COCC(=O)/N=C\C(F)F conformer 1, 0.000 eV
C 2.464 -0.010 0.588
O 2.258 0.524 -0.708
C 0.953 0.956 -0.907
C -0.045 -0.173 -1.079
O 0.230 -1.343 -1.146
N -1.367 0.301 -1.272
C -2.271 0.031 -0.430
C -2.052 -0.738 0.857
F -0.974 -0.238 1.514
F -3.136 -0.569 1.649
H 3.516 -0.263 0.659
H 2.218 0.734 1.352
H 1.863 -0.905 0.749
H 0.929 1.552 -1.820
H 0.596 1.593 -0.087
H -3.292 0.350 -0.617
H -1.892 -1.802 0.698

17
COCC(=O)/N=C\C(F)F conformer 2, 0.011 eV
C -2.166 -1.016 0.372
O -0.875 -0.545 0.044
C 0.092 -1.044 0.933
C 1.480 -0.572 0.545
O 2.388 -0.558 1.335
N 1.670 -0.332 -0.824
C 1.311 0.714 -1.429
C 0.619 1.913 -0.826
F 0.765 1.940 0.514
F 1.184 3.037 -1.334
H -2.210 -2.107 0.306
H -2.451 -0.711 1.382
H -2.858 -0.585 -0.344
H -0.085 -0.703 1.956
H 0.100 -2.140 0.930
H 1.482 0.786 -2.500
H -0.446 1.923 -1.059

17
COCC(=O)/N=C\C(F)F conformer 3, 0.011 eV
C 0.818 2.398 -1.634
O -0.395 1.781 -1.241
C -0.292 0.398 -1.161
C 0.449 -0.086 0.071
O 0.964 0.625 0.896
N 0.575 -1.497 0.115
C 0.012 -2.160 1.033
C -0.881 -1.566 2.103
F -1.504 -2.575 2.753
F -1.832 -0.793 1.521
H 1.602 2.241 -0.893
H 0.613 3.461 -1.722
H 1.147 2.013 -2.604
H -1.302 -0.013 -1.112
H 0.200 -0.035 -2.041
H 0.166 -3.234 1.090
H -0.340 -0.958 2.826

17
COCC(=O)/N=C\C(F)F conformer 4, 0.016 eV
C 0.946 -1.911 -1.539
O 1.163 -1.364 -0.251
C 1.472 -0.003 -0.297
C 0.276 0.923 -0.453
O 0.396 2.103 -0.670
N -0.987 0.301 -0.413
C -1.773 0.437 0.564
C -1.459 1.203 1.832
F -0.177 0.981 2.208
F -2.269 0.753 2.819
H 0.733 -2.967 -1.402
H 1.839 -1.799 -2.158
H 0.099 -1.434 -2.036
H 2.178 0.237 -1.098
H 1.933 0.264 0.653
H -2.767 0.001 0.518
H -1.604 2.277 1.723

## CC(=O)O/C(=C/S)C1CC1

| conformer | shape | energy above the lowest (eV) |
| --- | --- | --- |
| 1 | C1-C2-O4-C5 -175°; C2-O4-C5-C6 -123°; C5-C6-S7-H15 -2°; O4-C5-C8-C9 44° | 0.000 |
| 2 | C1-C2-O4-C5 175°; C2-O4-C5-C6 122°; C5-C6-S7-H15 180°; O4-C5-C8-C9 -119° | 0.013 |
| 3 | C1-C2-O4-C5 179°; C2-O4-C5-C6 -100°; C5-C6-S7-H15 -16°; O4-C5-C8-C9 -99° | 0.034 |
| 4 | C1-C2-O4-C5 -177°; C2-O4-C5-C6 -93°; C5-C6-S7-H15 178°; O4-C5-C8-C9 -137° | 0.043 |
| 5 | C1-C2-O4-C5 -177°; C2-O4-C5-C6 -113°; C5-C6-S7-H15 -178°; O4-C5-C8-C9 145° | 0.155 |

## COCc1ccc(-c2ccccc2)[nH]1

| conformer | shape | energy above the lowest (eV) |
| --- | --- | --- |
| 1 | C1-O2-C3-C4 67°; O2-C3-C4-C5 -131°; C6-C7-C8-C9 22° | 0.000 |
| 2 | C1-O2-C3-C4 67°; O2-C3-C4-C5 -132°; C6-C7-C8-C9 -25° | 0.004 |
| 3 | C1-O2-C3-C4 176°; O2-C3-C4-C5 143°; C6-C7-C8-C9 160° | 0.038 |
| 4 | C1-O2-C3-C4 -178°; O2-C3-C4-C5 -141°; C6-C7-C8-C9 -21° | 0.044 |
| 5 | C1-O2-C3-C4 179°; O2-C3-C4-C5 -176°; C6-C7-C8-C9 21° | 0.059 |

## O[C@]1(SC2CCCCCCC2)CSC[C@H]2CC[C@H]3CCC[C@@H]3[C@H]21

| conformer | shape | energy above the lowest (eV) |
| --- | --- | --- |
| 1 | H24-O1-C2-S3 152°; O1-C2-S3-C4 -47°; C2-S3-C4-C5 105°; O1 on C2 axial; S3 on C2 equatorial; C16 on C15 equatorial; C22 on C23 axial; C14 on C15 axial; C19 on C18 equatorial; C21 on C22 equatorial; C2 on C23 equatorial | 0.000 |
| 2 | H24-O1-C2-S3 152°; O1-C2-S3-C4 -50°; C2-S3-C4-C5 114°; O1 on C2 axial; S3 on C2 equatorial; C16 on C15 equatorial; C22 on C23 axial; C14 on C15 axial; C19 on C18 equatorial; C21 on C22 equatorial; C2 on C23 equatorial | 0.006 |
| 3 | H24-O1-C2-S3 144°; O1-C2-S3-C4 68°; C2-S3-C4-C5 156°; O1 on C2 axial; S3 on C2 equatorial; C16 on C15 equatorial; C22 on C23 axial; C14 on C15 axial; C19 on C18 equatorial; C21 on C22 equatorial; C2 on C23 equatorial | 0.044 |
| 4 | H24-O1-C2-S3 146°; O1-C2-S3-C4 61°; C2-S3-C4-C5 -84°; O1 on C2 axial; S3 on C2 equatorial; C16 on C15 equatorial; C22 on C23 axial; C14 on C15 axial; C19 on C18 equatorial; C21 on C22 equatorial; C2 on C23 equatorial | 0.047 |
| 5 | H24-O1-C2-S3 -50°; O1-C2-S3-C4 -52°; C2-S3-C4-C5 121°; O1 on C2 axial; S3 on C2 equatorial; C16 on C15 equatorial; C22 on C23 axial; C14 on C15 axial; C19 on C18 equatorial; C21 on C22 equatorial; C2 on C23 equatorial | 0.096 |